Electron affinities of radicals, calculated (isolated molecules, 298.15 K, machine-learned potential, ±0.02 eV):

radical,anion,electron affinity (eV)
C=C[C](C=O)N(C)C,C=C[C-](C=O)N(C)C,1.570
[CH2]C(=O)NC(C=C)C=O,C=CC(C=O)NC([CH2-])=O,2.038
C=C[C](C=O)NC(C)=O,C=C[C-](C=O)NC(C)=O,2.168
[CH2]C(=O)CC(C=C)C=O,C=CC(C=O)CC([CH2-])=O,2.239
C=C[C](C=O)CC(C)=O,C=C[C-](C=O)CC(C)=O,2.294
C=CC([CH]C(C)=O)C=O,C=CC(C=O)[CH-]C(C)=O,2.307
[CH2]S(=O)(=O)C(C=C)C=O,C=CC(C=O)S([CH2-])(=O)=O,2.689
C=C[C](C=O)S(C)(=O)=O,C=C[C-](C=O)S(C)(=O)=O,3.077